Calculated bond dissociation enthalpies of N#CCOC=Cc1ccc(F)cc1 (gas phase, 298.15 K, from a machine-learned potential, ±2 kJ/mol):

bond	radicals formed	bond dissociation enthalpy (kJ/mol)
C-O	[CH2]C#N + [O]C=Cc1ccc(F)cc1	184.8
C-H	N#C[CH]OC=Cc1ccc(F)cc1 + [H]	370.3
C-O	N#CC[O] + [CH]=Cc1ccc(F)cc1	420.9
C-H	N#CCOC=[C]c1ccc(F)cc1 + [H]	431.1
C-H	N#CCO[C]=Cc1ccc(F)cc1 + [H]	459.1
C-H	N#CCOC=Cc1[c]cc(F)cc1 + [H]	469.5
C-C	[C]#N + [CH2]OC=Cc1ccc(F)cc1	472.6
C-H	N#CCOC=Cc1c[c]c(F)cc1 + [H]	481.7
C-C	[CH]=COCC#N + Fc1cc[c]cc1	490.3
C-F	N#CCOC=Cc1cc[c]cc1 + [F]	529.7